Calculated electron affinities of radicals (isolated molecules, 298.15 K, from a machine-learned potential, ±2 kJ/mol):

radical	anion	electron affinity (kJ/mol)
C=CCC=CC(=O)[CH]C(=O)OC	C=CCC=CC(=O)[CH-]C(=O)OC	279